# Electron affinities of radicals, computed (gas phase, 298.15 K, from a machine-learned potential, ±2 kJ/mol)

radical,anion,electron affinity (kJ/mol)
CCCOC(=O)[C](O)Cl,CCCOC(=O)[C-](O)Cl,141.6
N#Cc1cc([NH])on1,N#Cc1cc([NH-])on1,272.8
[O]CCOCC1CC1,[O-]CCOCC1CC1,204.4
COC(=O)[CH]Cc1cccc(NC(C)=O)c1,COC(=O)[CH-]Cc1cccc(NC(C)=O)c1,190.3
COC(=O)CCc1cccc([N]C(C)=O)c1,COC(=O)CCc1cccc([N-]C(C)=O)c1,270.5
[CH2]C(=O)Nc1cccc(CCC(=O)OC)c1,[CH2-]C(=O)Nc1cccc(CCC(=O)OC)c1,199.9
[CH2]C(=O)Nc1cccc(N(C)C)c1,[CH2-]C(=O)Nc1cccc(N(C)C)c1,175.4
CC(=O)[N]c1cccc(N(C)C)c1,CC(=O)[N-]c1cccc(N(C)C)c1,251.6
[C]#CCCCCCl,[C-]#CCCCCCl,299.4
O=C1[CH]CC(C2CC2)CC1O,O=C1[CH-]CC(C2CC2)CC1O,203.9
O=C1CCC(C2CC2)C[C]1O,O=C1CCC(C2CC2)C[C-]1O,125.9
[O]C1CC(C2CC2)CCC1=O,O=C1CCC(C2CC2)CC1[O-],232.4